Proton affinities (computed, gas phase, 298.15 K, ±0.5 kcal/mol)

ClCC=COc1ccccc1:

ion formed	atom	proton affinity (kcal/mol)
ClCC=C[OH+]c1ccccc1	O	189.6

FC(F)(F)OC=CCl:

ion formed	atom	proton affinity (kcal/mol)
FC(F)(F)[OH+]C=CCl	O	158.7